Calculated bond dissociation enthalpies (gas phase, 298.15 K, machine-learned potential, ±3 kJ/mol)

CCc1cc(Cl)c(O)c(C(=O)NC2CCCS2)c1

| bond | radicals formed | bond dissociation enthalpy (kJ/mol) |
| --- | --- | --- |
| C-O | CCc1cc(Cl)[c]c(C(=O)NC2CCCS2)c1 + hydroxyl radical, [OH] | 487 |
| C-H | CCc1[c]c(Cl)c(O)c(C(=O)NC2CCCS2)c1 + hydrogen atom, [H] | 477 |
| C-H | CCc1[c]c(C(=O)NC2CCCS2)c(O)c(Cl)c1 + hydrogen atom, [H] | 463 |
| C-C | CCc1c[c]c(O)c(Cl)c1 + O=[C]NC1CCCS1 | 447 |
| C-C | ethyl radical, [CH2]C + O=C(NC1CCCS1)c1c[c]cc(Cl)c1O | 433 |
| N-H | CCc1cc(Cl)c(O)c(C(=O)[N]C2CCCS2)c1 + hydrogen atom, [H] | 433 |
| C-H | [CH2]Cc1cc(Cl)c(O)c(C(=O)NC2CCCS2)c1 + hydrogen atom, [H] | 426 |
| C-H | CCc1cc(Cl)c(O)c(C(=O)NC2[CH]CCS2)c1 + hydrogen atom, [H] | 422 |
| C-H | CCc1cc(Cl)c(O)c(C(=O)NC2C[CH]CS2)c1 + hydrogen atom, [H] | 415 |
| C-N | CCc1cc(Cl)c(O)c([C]=O)c1 + [NH]C1CCCS1 | 409 |
| C-Cl | CCc1c[c]c(O)c(C(=O)NC2CCCS2)c1 + chlorine atom, [Cl] | 407 |
| C-H | CCc1cc(Cl)c(O)c(C(=O)NC2CC[CH]S2)c1 + hydrogen atom, [H] | 388 |
| C-H | CCc1cc(Cl)c(O)c(C(=O)N[C]2CCCS2)c1 + hydrogen atom, [H] | 383 |
| C-N | CCc1cc(Cl)c(O)c(C([NH])=O)c1 + [CH]1CCCS1 | 376 |
| C-H | C[CH]c1cc(Cl)c(O)c(C(=O)NC2CCCS2)c1 + hydrogen atom, [H] | 372 |
| O-H | CCc1cc(Cl)c([O])c(C(=O)NC2CCCS2)c1 + hydrogen atom, [H] | 369 |
| C-C | methyl radical, [CH3] + [CH2]c1cc(Cl)c(O)c(C(=O)NC2CCCS2)c1 | 325 |

CC(=O)C1C=CCCC1C1CCC1

| bond | radicals formed | bond dissociation enthalpy (kJ/mol) |
| --- | --- | --- |
| C-H | CC(=O)C1C=[C]CCC1C1CCC1 + hydrogen atom, [H] | 456 |
| C-H | CC(=O)C1[C]=CCCC1C1CCC1 + hydrogen atom, [H] | 456 |
| C-H | CC(=O)C1C=CCCC1C1C[CH]C1 + hydrogen atom, [H] | 422 |
| C-H | CC(=O)C1C=CCCC1C1[CH]CC1 + hydrogen atom, [H] | 421 |
| C-H | CC(=O)C1C=CC[CH]C1C1CCC1 + hydrogen atom, [H] | 414 |
| C-H | CC(=O)C1C=CCCC1[C]1CCC1 + hydrogen atom, [H] | 412 |
| C-H | CC(=O)C1C=CCC[C]1C1CCC1 + hydrogen atom, [H] | 404 |
| C-H | [CH2]C(=O)C1C=CCCC1C1CCC1 + hydrogen atom, [H] | 401 |
| C-C | CC(=O)C1[CH]CCC=C1 + [CH]1CCC1 | 377 |
| C-H | CC(=O)C1C=C[CH]CC1C1CCC1 + hydrogen atom, [H] | 350 |
| C-C | methyl radical, [CH3] + O=[C]C1C=CCCC1C1CCC1 | 350 |
| C-H | CC(=O)[C]1C=CCCC1C1CCC1 + hydrogen atom, [H] | 321 |
| C-C | acetyl radical, C[C]=O + [CH]1C=CCCC1C1CCC1 | 281 |

CN(C)c1cccc(C=CCC(F)(F)F)c1

| bond | radicals formed | bond dissociation enthalpy (kJ/mol) |
| --- | --- | --- |
| C-F | CN(C)c1cccc(C=CC[C](F)F)c1 + fluorine atom, [F] | 535 |
| C-C | CN(C)c1c[c]ccc1 + [CH]=CCC(F)(F)F | 490 |
| C-H | CN(C)c1cc[c]c(C=CCC(F)(F)F)c1 + hydrogen atom, [H] | 474 |
| C-H | CN(C)c1c[c]cc(C=CCC(F)(F)F)c1 + hydrogen atom, [H] | 470 |
| C-H | CN(C)c1[c]ccc(C=CCC(F)(F)F)c1 + hydrogen atom, [H] | 466 |
| C-H | CN(C)c1[c]c(C=CCC(F)(F)F)ccc1 + hydrogen atom, [H] | 464 |
| C-H | CN(C)c1cccc(C=[C]CC(F)(F)F)c1 + hydrogen atom, [H] | 459 |
| C-H | CN(C)c1cccc([C]=CCC(F)(F)F)c1 + hydrogen atom, [H] | 437 |
| C-C | [CH]=Cc1cccc(N(C)C)c1 + [CH2]C(F)(F)F | 435 |
| C-N | C[N]C + FC(F)(F)CC=Cc1c[c]ccc1 | 397 |
| C-H | [CH2]N(C)c1cccc(C=CCC(F)(F)F)c1 + hydrogen atom, [H] | 377 |
| C-H | CN(C)c1cccc(C=C[CH]C(F)(F)F)c1 + hydrogen atom, [H] | 347 |
| C-C | [CH2]C=Cc1cccc(N(C)C)c1 + F[C](F)F | 345 |
| C-N | methyl radical, [CH3] + C[N]c1cccc(C=CCC(F)(F)F)c1 | 294 |